## Geometry, computed (gas phase, Å, at the energy minimum)

48
C19H25F3O
C -3.017 2.547 -0.868
F -4.001 2.687 -1.739
C 1.020 1.839 0.542
C 0.689 0.376 0.233
C -1.790 0.944 0.355
H 0.654 -0.175 1.180
H -3.222 0.136 4.730
H -0.392 -1.879 -0.017
H 5.021 -1.419 -0.060
H 0.478 2.202 1.415
H -2.629 -2.718 -0.376
C 4.114 -1.269 -0.647
H 1.427 -1.272 -0.926
C -2.371 0.108 1.452
H 3.733 -2.262 -0.904
C -3.311 -2.006 2.100
F -1.905 3.078 -1.408
H 0.773 2.487 -0.299
C -0.693 0.219 -0.434
C 3.068 -0.531 0.183
H 2.508 1.473 -1.645
H 2.745 -1.216 -3.060
H 3.390 0.310 -3.640
H -2.240 1.600 2.986
H -0.835 -1.560 -1.681
H 1.215 0.646 -2.496
H -1.426 1.886 0.753
C 1.790 -0.284 -0.621
C 2.118 0.484 -1.902
C -2.756 -1.194 1.119
O -2.883 1.257 -0.576
C 3.160 -0.257 -2.736
H -3.185 -1.158 -0.972
C -1.044 -1.273 -0.651
H 3.490 0.422 0.513
F -3.300 3.300 0.205
H -0.655 0.724 -1.401
C -2.537 0.587 2.745
H -3.914 -2.166 4.153
H 5.156 -1.060 -2.530
H 2.080 1.963 0.759
H 2.828 -1.101 1.084
H -3.607 -3.017 1.853
C 4.429 -0.509 -1.931
C -3.092 -0.233 3.723
H 4.888 0.451 -1.676
C -2.487 -1.641 -0.287
C -3.482 -1.526 3.397

Structure: C[C@H](C1CCCCC1)[C@H]1CCc2ccccc2[C@@H]1OC(F)(F)F